Bond lengths and angles (computed, isolated molecules, atoms numbered as in the SMILES, hydrogens last):

**CS(=O)(=O)c1cc(CN)on1**

{"bond": "C1-S2", "length_angstrom": 1.758}
{"bond": "S2=O3", "length_angstrom": 1.430}
{"bond": "S2=O4", "length_angstrom": 1.430}
{"bond": "S2-C5", "length_angstrom": 1.767}
{"bond": "C5:C6", "length_angstrom": 1.418}
{"bond": "C6:C7", "length_angstrom": 1.356}
{"bond": "C7-C8", "length_angstrom": 1.493}
{"bond": "C8-N9", "length_angstrom": 1.457}
{"bond": "C7:O10", "length_angstrom": 1.350}
{"bond": "O10:N11", "length_angstrom": 1.388}
{"bond": "N11:C5", "length_angstrom": 1.306}
{"bond": "C1-H12", "length_angstrom": 1.088}
{"bond": "C1-H13", "length_angstrom": 1.085}
{"bond": "C1-H14", "length_angstrom": 1.085}
{"bond": "C6-H15", "length_angstrom": 1.074}
{"bond": "C8-H16", "length_angstrom": 1.088}
{"bond": "C8-H17", "length_angstrom": 1.090}
{"bond": "N9-H18", "length_angstrom": 1.011}
{"bond": "N9-H19", "length_angstrom": 1.011}

{"angle": "C1-S2-O3", "value_degrees": 109.4}
{"angle": "C1-S2-O4", "value_degrees": 109.1}
{"angle": "C1-S2-C5", "value_degrees": 103.1}
{"angle": "O3-S2-O4", "value_degrees": 120.0}
{"angle": "O3-S2-C5", "value_degrees": 106.6}
{"angle": "O4-S2-C5", "value_degrees": 107.2}
{"angle": "S2-C5-C6", "value_degrees": 126.4}
{"angle": "S2-C5-N11", "value_degrees": 120.6}
{"angle": "C6-C5-N11", "value_degrees": 113.0}
{"angle": "C5-C6-C7", "value_degrees": 102.9}
{"angle": "C6-C7-C8", "value_degrees": 133.8}
{"angle": "C6-C7-O10", "value_degrees": 109.9}
{"angle": "C8-C7-O10", "value_degrees": 116.2}
{"angle": "C7-C8-N9", "value_degrees": 114.9}

**CC(=O)Oc1c[nH]c2ccccc12**

{"bond": "C1-C2", "length_angstrom": 1.499}
{"bond": "C2=O3", "length_angstrom": 1.201}
{"bond": "C2-O4", "length_angstrom": 1.352}
{"bond": "O4-C5", "length_angstrom": 1.378}
{"bond": "C5:C6", "length_angstrom": 1.368}
{"bond": "C6:N7", "length_angstrom": 1.382}
{"bond": "N7:C8", "length_angstrom": 1.370}
{"bond": "C8:C9", "length_angstrom": 1.396}
{"bond": "C9:C10", "length_angstrom": 1.383}
{"bond": "C10:C11", "length_angstrom": 1.408}
{"bond": "C11:C12", "length_angstrom": 1.382}
{"bond": "C12:C13", "length_angstrom": 1.401}
{"bond": "C13:C5", "length_angstrom": 1.428}
{"bond": "C13:C8", "length_angstrom": 1.409}
{"bond": "C1-H14", "length_angstrom": 1.089}
{"bond": "C1-H15", "length_angstrom": 1.087}
{"bond": "C1-H16", "length_angstrom": 1.084}
{"bond": "C6-H17", "length_angstrom": 1.071}
{"bond": "N7-H18", "length_angstrom": 1.001}
{"bond": "C9-H19", "length_angstrom": 1.081}
{"bond": "C10-H20", "length_angstrom": 1.081}
{"bond": "C11-H21", "length_angstrom": 1.080}
{"bond": "C12-H22", "length_angstrom": 1.081}

{"angle": "C1-C2-O3", "value_degrees": 125.8}
{"angle": "C1-C2-O4", "value_degrees": 110.1}
{"angle": "O3-C2-O4", "value_degrees": 124.1}
{"angle": "C2-O4-C5", "value_degrees": 120.4}
{"angle": "O4-C5-C6", "value_degrees": 131.7}
{"angle": "O4-C5-C13", "value_degrees": 119.7}
{"angle": "C6-C5-C13", "value_degrees": 108.6}
{"angle": "C5-C6-N7", "value_degrees": 107.7}
{"angle": "C6-N7-C8", "value_degrees": 110.0}
{"angle": "N7-C8-C9", "value_degrees": 130.6}
{"angle": "N7-C8-C13", "value_degrees": 107.6}
{"angle": "C9-C8-C13", "value_degrees": 121.8}
{"angle": "C8-C9-C10", "value_degrees": 117.4}
{"angle": "C9-C10-C11", "value_degrees": 121.4}

**CNc1nc(C#N)c[nH]1**

{"bond": "C1-N2", "length_angstrom": 1.457}
{"bond": "N2-C3", "length_angstrom": 1.376}
{"bond": "C3:N4", "length_angstrom": 1.308}
{"bond": "N4:C5", "length_angstrom": 1.387}
{"bond": "C5-C6", "length_angstrom": 1.423}
{"bond": "C6#N7", "length_angstrom": 1.158}
{"bond": "C5:C8", "length_angstrom": 1.364}
{"bond": "C8:N9", "length_angstrom": 1.377}
{"bond": "N9:C3", "length_angstrom": 1.366}
{"bond": "C1-H10", "length_angstrom": 1.091}
{"bond": "C1-H11", "length_angstrom": 1.086}
{"bond": "C1-H12", "length_angstrom": 1.085}
{"bond": "N2-H13", "length_angstrom": 1.007}
{"bond": "C8-H14", "length_angstrom": 1.073}
{"bond": "N9-H15", "length_angstrom": 1.003}

{"angle": "C1-N2-C3", "value_degrees": 115.6}
{"angle": "N2-C3-N4", "value_degrees": 125.9}
{"angle": "N2-C3-N9", "value_degrees": 121.9}
{"angle": "N4-C3-N9", "value_degrees": 112.2}
{"angle": "C3-N4-C5", "value_degrees": 104.5}
{"angle": "N4-C5-C6", "value_degrees": 122.2}
{"angle": "N4-C5-C8", "value_degrees": 111.3}
{"angle": "C6-C5-C8", "value_degrees": 126.5}
{"angle": "C5-C6-N7", "value_degrees": 178.7}
{"angle": "C5-C8-N9", "value_degrees": 104.8}
{"angle": "C8-N9-C3", "value_degrees": 107.2}

**O=C(OC[SiH3])OCc1ccncc1**

{"bond": "O1=C2", "length_angstrom": 1.203}
{"bond": "C2-O3", "length_angstrom": 1.332}
{"bond": "O3-C4", "length_angstrom": 1.442}
{"bond": "C4-Si5", "length_angstrom": 1.882}
{"bond": "C2-O6", "length_angstrom": 1.334}
{"bond": "O6-C7", "length_angstrom": 1.441}
{"bond": "C7-C8", "length_angstrom": 1.501}
{"bond": "C8:C9", "length_angstrom": 1.391}
{"bond": "C9:C10", "length_angstrom": 1.388}
{"bond": "C10:N11", "length_angstrom": 1.336}
{"bond": "N11:C12", "length_angstrom": 1.335}
{"bond": "C12:C13", "length_angstrom": 1.390}
{"bond": "C13:C8", "length_angstrom": 1.390}
{"bond": "C4-H14", "length_angstrom": 1.091}
{"bond": "C4-H15", "length_angstrom": 1.090}
{"bond": "Si5-H16", "length_angstrom": 1.473}
{"bond": "Si5-H17", "length_angstrom": 1.473}
{"bond": "Si5-H18", "length_angstrom": 1.475}
{"bond": "C7-H19", "length_angstrom": 1.087}
{"bond": "C7-H20", "length_angstrom": 1.086}
{"bond": "C9-H21", "length_angstrom": 1.082}
{"bond": "C10-H22", "length_angstrom": 1.082}
{"bond": "C12-H23", "length_angstrom": 1.082}
{"bond": "C13-H24", "length_angstrom": 1.080}

{"angle": "O1-C2-O3", "value_degrees": 125.9}
{"angle": "O1-C2-O6", "value_degrees": 126.2}
{"angle": "O3-C2-O6", "value_degrees": 107.8}
{"angle": "C2-O3-C4", "value_degrees": 114.3}
{"angle": "O3-C4-Si5", "value_degrees": 107.4}
{"angle": "C2-O6-C7", "value_degrees": 114.5}
{"angle": "O6-C7-C8", "value_degrees": 111.1}
{"angle": "C7-C8-C9", "value_degrees": 120.6}
{"angle": "C7-C8-C13", "value_degrees": 121.5}
{"angle": "C9-C8-C13", "value_degrees": 117.8}
{"angle": "C8-C9-C10", "value_degrees": 119.0}
{"angle": "C9-C10-N11", "value_degrees": 123.7}
{"angle": "C10-N11-C12", "value_degrees": 116.9}
{"angle": "N11-C12-C13", "value_degrees": 123.9}